Conformers, computed (isolated molecules, atoms numbered as in the SMILES, hydrogens last, ±0.4 kJ/mol)

O=CC1(NS(=O)(=O)[C@@H]2CCN[C@@H]3NCOC[C@@H]32)CC1

conformer,shape,ΔE (kJ/mol)
1,O1-C2-C3-N4 1°; C2-C3-N4-S5 88°; C3-N4-S5-O6 174°; N4-S5-C8-C9 -68°,0.00
2,O1-C2-C3-N4 177°; C2-C3-N4-S5 -64°; C3-N4-S5-O6 149°; N4-S5-C8-C9 -66°; S5 on C8 equatorial; N13 on C12 equatorial; C16 on C17 axial; N11 on C12 axial; C8 on C17 equatorial,6.15
3,O1-C2-C3-N4 1°; C2-C3-N4-S5 93°; C3-N4-S5-O6 58°; N4-S5-C8-C9 -155°,6.84
4,O1-C2-C3-N4 -177°; C2-C3-N4-S5 65°; C3-N4-S5-O6 -22°; N4-S5-C8-C9 -180°,6.87
5,O1-C2-C3-N4 179°; C2-C3-N4-S5 89°; C3-N4-S5-O6 44°; N4-S5-C8-C9 -66°,11.24

O=CC1(NS(=O)(=O)[C@@H]2CCN[C@@H]3NCOC[C@H]32)CC1

conformer,shape,ΔE (kJ/mol)
1,O1-C2-C3-N4 178°; C2-C3-N4-S5 59°; C3-N4-S5-O6 18°; N4-S5-C8-C9 -63°,0.00
2,O1-C2-C3-N4 -178°; C2-C3-N4-S5 65°; C3-N4-S5-O6 -148°; N4-S5-C8-C9 -167°,0.30
3,O1-C2-C3-N4 2°; C2-C3-N4-S5 167°; C3-N4-S5-O6 146°; N4-S5-C8-C9 -177°,2.10
4,O1-C2-C3-N4 179°; C2-C3-N4-S5 -67°; C3-N4-S5-O6 18°; N4-S5-C8-C9 -48°,4.82
5,O1-C2-C3-N4 -177°; C2-C3-N4-S5 65°; C3-N4-S5-O6 -17°; N4-S5-C8-C9 -167°,12.88

O=CC1(NS(=O)(=O)[C@@H]2CCN[C@H]3NCOC[C@@H]32)CC1

conformer,shape,ΔE (kJ/mol)
1,O1-C2-C3-N4 4°; C2-C3-N4-S5 110°; C3-N4-S5-O6 -175°; N4-S5-C8-C9 -61°; S5 on C8 axial; N13 on C12 equatorial; C16 on C17 equatorial; N11 on C12 equatorial; C8 on C17 equatorial,0.00
2,O1-C2-C3-N4 0°; C2-C3-N4-S5 -95°; C3-N4-S5-O6 -54°; N4-S5-C8-C9 -76°; S5 on C8 axial; N13 on C12 equatorial; C16 on C17 equatorial; N11 on C12 equatorial; C8 on C17 equatorial,4.29
3,O1-C2-C3-N4 179°; C2-C3-N4-S5 87°; C3-N4-S5-O6 101°; N4-S5-C8-C9 -53°,4.33
4,O1-C2-C3-N4 -7°; C2-C3-N4-S5 -94°; C3-N4-S5-O6 49°; N4-S5-C8-C9 -54°,6.65
5,O1-C2-C3-N4 178°; C2-C3-N4-S5 88°; C3-N4-S5-O6 105°; N4-S5-C8-C9 -65°,18.56

C[S@@](=O)[C@@H]1C[C@@H]1Cc1ccccc1

conformer,shape,ΔE (kJ/mol)
1,C1-S2-C4-C5 -85°; C5-C6-C7-C8 -148°; C6-C7-C8-C9 109°,0.00
2,C1-S2-C4-C5 169°; C5-C6-C7-C8 -143°; C6-C7-C8-C9 127°,2.40